Bond strengths (calculated, isolated molecules, 298.15 K, ±0.02 eV)

O=C(NCS)c1cccc(O)c1:

| bond | radicals formed | bond dissociation enthalpy (eV) |
| --- | --- | --- |
| C-N | O=[C]c1cccc(O)c1 + [NH]CS | 4.194 |
| C-N | [NH]C(=O)c1cccc(O)c1 + [CH2]S | 3.878 |
| C-S | [CH2]NC(=O)c1cccc(O)c1 + [SH] | 2.982 |
| C-C | O=[C]NCS + Oc1c[c]ccc1 | 4.465 |
| C-O | O=C(NCS)c1c[c]ccc1 + [OH] | 4.864 |
| N-H | O=C([N]CS)c1cccc(O)c1 + [H] | 4.606 |
| C-H | O=C(N[CH]S)c1cccc(O)c1 + [H] | 3.982 |
| S-H | O=C(NC[S])c1cccc(O)c1 + [H] | 3.840 |
| C-H | O=C(NCS)c1[c]ccc(O)c1 + [H] | 4.862 |
| C-H | O=C(NCS)c1c[c]cc(O)c1 + [H] | 4.900 |
| C-H | O=C(NCS)c1cc[c]c(O)c1 + [H] | 4.947 |
| O-H | [O]c1cccc(C(=O)NCS)c1 + [H] | 3.852 |
| C-H | O=C(NCS)c1[c]c(O)ccc1 + [H] | 4.939 |

CC(Br)CCN:

| bond | radicals formed | bond dissociation enthalpy (eV) |
| --- | --- | --- |
| C-C | [CH3] + NCC[CH]Br | 3.889 |
| C-Br | C[CH]CCN + [Br] | 3.119 |
| C-C | C[CH]Br + [CH2]CN | 3.902 |
| C-C | [CH2]C(C)Br + [CH2]N | 3.507 |
| C-N | [CH2]CC(C)Br + [NH2] | 3.742 |
| C-H | [CH2]C(Br)CCN + [H] | 4.321 |
| C-H | C[C](Br)CCN + [H] | 4.215 |
| C-H | CC(Br)[CH]CN + [H] | 4.195 |
| C-H | CC(Br)C[CH]N + [H] | 3.989 |
| N-H | CC(Br)CC[NH] + [H] | 4.300 |

NC(=O)c1ccc(N)nn1:

| bond | radicals formed | bond dissociation enthalpy (eV) |
| --- | --- | --- |
| C-N | [NH2] + Nc1ccc([C]=O)nn1 | 4.555 |
| C-C | N[C]=O + Nc1cc[c]nn1 | 4.465 |
| C-N | NC(=O)c1cc[c]nn1 + [NH2] | 4.675 |
| N-H | [NH]C(=O)c1ccc(N)nn1 + [H] | 5.040 |
| C-H | NC(=O)c1[c]cc(N)nn1 + [H] | 4.961 |
| C-H | NC(=O)c1c[c]c(N)nn1 + [H] | 4.829 |
| N-H | [NH]c1ccc(C(N)=O)nn1 + [H] | 4.225 |

[O-][N+]#CCF:

| bond | radicals formed | bond dissociation enthalpy (eV) |
| --- | --- | --- |
| C-C | [C]#[N+][O-] + [CH2]F | 4.019 |
| C-F | [CH2]C#[N+][O-] + [F] | 4.064 |
| C-H | [O-][N+]#C[CH]F + [H] | 3.797 |

O=CC1CC(Br)CCC1=O:

| bond | radicals formed | bond dissociation enthalpy (eV) |
| --- | --- | --- |
| C-C | [CH]=O + O=C1[CH]CC(Br)CC1 | 3.230 |
| C-Br | O=CC1C[CH]CCC1=O + [Br] | 3.116 |
| C-H | O=[C]C1CC(Br)CCC1=O + [H] | 3.935 |
| C-H | O=C[C]1CC(Br)CCC1=O + [H] | 3.731 |
| C-H | O=CC1[CH]C(Br)CCC1=O + [H] | 4.191 |
| C-H | O=CC1C[C](Br)CCC1=O + [H] | 4.279 |
| C-H | O=CC1CC(Br)[CH]CC1=O + [H] | 4.172 |
| C-H | O=CC1CC(Br)C[CH]C1=O + [H] | 3.969 |

CC1CN(C(C)C)CCO1:

| bond | radicals formed | bond dissociation enthalpy (eV) |
| --- | --- | --- |
| C-C | [CH3] + CC(C)N1C[CH]OCC1 | 3.885 |
| C-N | CC1C[N]CCO1 + C[CH]C | 3.394 |
| C-C | C[CH]N1CCOC(C)C1 + [CH3] | 3.519 |
| C-H | [CH2]C1CN(C(C)C)CCO1 + [H] | 4.457 |
| C-H | C[C]1CN(C(C)C)CCO1 + [H] | 4.154 |
| C-H | CC1[CH]N(C(C)C)CCO1 + [H] | 3.990 |
| C-H | C[C](C)N1CCOC(C)C1 + [H] | 3.990 |
| C-H | [CH2]C(C)N1CCOC(C)C1 + [H] | 4.393 |
| C-H | CC1CN(C(C)C)[CH]CO1 + [H] | 3.986 |
| C-H | CC1CN(C(C)C)C[CH]O1 + [H] | 4.300 |

c1cc(C2CCN=N2)ccn1:

| bond | radicals formed | bond dissociation enthalpy (eV) |
| --- | --- | --- |
| C-C | [c]1ccncc1 + [CH]1CCN=N1 | 3.816 |
| C-H | [c]1cc(C2CCN=N2)ccn1 + [H] | 4.661 |
| C-H | [c]1cnccc1C1CCN=N1 + [H] | 4.904 |
| C-H | c1cc([C]2CCN=N2)ccn1 + [H] | 3.340 |
| C-H | [CH]1CN=NC1c1ccncc1 + [H] | 4.287 |
| C-H | [CH]1CC(c2ccncc2)N=N1 + [H] | 3.741 |

O=CC1CN1CO:

| bond | radicals formed | bond dissociation enthalpy (eV) |
| --- | --- | --- |
| C-C | [CH]=O + OCN1[CH]C1 | 3.904 |
| C-N | O=CC1C[N]1 + [CH2]O | 3.511 |
| C-O | [CH2]N1CC1C=O + [OH] | 4.077 |
| C-H | O=[C]C1CN1CO + [H] | 3.963 |
| C-H | O=C[C]1CN1CO + [H] | 4.104 |
| C-H | O=CC1[CH]N1CO + [H] | 4.592 |
| C-H | O=CC1CN1[CH]O + [H] | 4.099 |
| O-H | [O]CN1CC1C=O + [H] | 4.524 |